Enthalpies of isomers, calculated (gas phase, 298.15 K)

**C12H16ClN (±0.6 kcal/mol)**

isomer: ΔH relative to the lowest isomer listed (kcal/mol)
- Nc1ccc([C@@H]2CC[C@@H](Cl)CC2)cc1: 0.0
- Nc1ccc([C@H]2CC[C@@H](CCl)C2)cc1: 7.1
- CC(C)(C)C(=N)Cc1ccc(Cl)cc1: 15.1
- CN(/C=C/CCl)CCc1ccccc1: 32.2
- CC(C)(C)[C@H]1CN1c1ccc(Cl)cc1: 34.3
- CN(C)[C@H]1CC[C@@H]1c1ccc(Cl)cc1: 38.8

**C15H13F3 (±0.8 kcal/mol)**

- Cc1ccc(-c2cccc(CC(F)(F)F)c2)cc1: 0.0
- Cc1ccccc1Cc1ccccc1C(F)(F)F: 5.9
- Cc1ccc([C@H](c2ccccc2)C(F)(F)F)cc1: 6.4
- FC(F)(F)c1cccc(CCc2ccccc2)c1: 6.5
- FC(F)(F)c1ccc(CCc2ccccc2)cc1: 6.6
- C[C@H](c1ccccc1)c1ccc(C(F)(F)F)cc1: 7.4
- FC(F)(F)c1ccc(C2=C[C@H]3C=CC[C@@H]2C3)cc1: 30.1
- C#C[C@H]1C=CCC[C@@H]1c1ccc(C(F)(F)F)cc1: 57.4

**C4H11NO2Si (±0.4 kcal/mol)**

- CCCO[SiH2]C(N)=O: 0.0
- CC[C@H](N[SiH3])C(=O)O: 8.1
- CN(C)[SiH2]OCC=O: 10.8
- C[Si](C)(C)C[N+](=O)[O-]: 60.6

**C13H14O3 (±0.3 kcal/mol)**

- C#C[C@H]1Cc2cc(C)c(O)cc2OC[C@@H]1O: 0.0
- C#C[C@H]1Cc2cc(C)c(O)cc2OC[C@H]1O: 1.3

**C6H13NO2 (±0.19 kcal/mol)**

- CC(C)C/C(CO)=N\O: 0.0
- CC(C)C/C(CO)=N/O: 0.8

**C17H23N5OS (±0.3 kcal/mol)**

- O=C(NC#CCNc1cnncn1)[C@H]1CCCCC[C@@H]2SCC[C@H]21: 0.0
- O=C(NC#CCNc1cnncn1)[C@H]1CCCCC[C@H]2SCC[C@H]21: 0.6
- O=C(NC#CCNc1cnncn1)[C@H]1CCCCC[C@H]2SCC[C@@H]21: 0.7
- O=C(NC#CCNc1cnncn1)[C@H]1CCCCC[C@@H]2SCC[C@@H]21: 1.8